## Calculated geometry and vibrations (gas phase, Å, at the energy minimum)

### O=C(O[C@H]1CCCCS[C@@H]1B(O)O)c1cc2cnoc2cn1, C13H15BN2O5S

37
C13H15BN2O5S
H -3.226 5.865 0.687
H 3.249 0.235 -0.621
O -1.499 -3.428 -1.643
H 4.316 -2.450 0.349
C -2.972 3.615 0.922
H -0.065 -2.655 0.630
H -0.779 -1.982 -3.393
H -4.462 0.740 2.005
S 1.809 -3.531 -0.466
H 1.149 -0.453 -1.050
C 3.386 -0.518 0.159
O -0.206 -1.762 -2.655
N -4.785 4.827 1.520
H -0.967 3.638 0.046
H -1.638 -3.927 -0.839
C -1.770 3.064 0.483
C 0.897 -0.900 -0.090
O -0.309 -0.239 0.376
C -0.356 1.074 0.167
N -2.579 0.884 1.166
B -0.480 -2.526 -1.560
H 1.849 0.239 1.430
C 0.436 -2.337 -0.288
C -3.597 4.903 0.995
O 0.529 1.722 -0.341
C -1.638 1.693 0.634
H 4.873 -1.502 -1.018
C 3.983 -1.783 -0.449
H 3.637 -3.337 -1.900
O -5.022 3.478 1.829
H 2.091 -1.497 1.610
C 3.062 -2.580 -1.368
C 2.049 -0.682 0.884
C -3.721 1.404 1.583
H 2.574 -1.961 -2.121
C -3.932 2.778 1.465
H 4.115 -0.107 0.859

Harmonic vibrations (cm^-1): 20, 22, 36, 49, 51, 77, 108, 115, 121, 172, 194, 206, 228, 256, 272, 298, 315, 336, 340, 376, 404, 429, 441, 478, 496, 502, 525, 553, 560, 585, 600, 635, 645, 678, 707, 757, 758, 803, 807, 813, 833, 850, 871, 874, 885, 888, 922, 928, 937, 938, 961, 976, 1004, 1011, 1027, 1036, 1088, 1116, 1123, 1140, 1164, 1182, 1201, 1214, 1240, 1250, 1274, 1280, 1289, 1294, 1314, 1325, 1351, 1362, 1379, 1392, 1402, 1407, 1419, 1440, 1453, 1474, 1478, 1480, 1486, 1502, 1538, 1635, 1650, 1762, 3023, 3031, 3047, 3050, 3055, 3070, 3082, 3095, 3104, 3110, 3195, 3225, 3257, 3853, 3895
Zero-point energy: 178.6 kcal/mol
Entropy at 298.15 K (vibrations below 60 cm^-1 counted as 60): 605.9 J/(mol K)
Rotational constants (GHz): 0.609, 0.118, 0.106

### O=C(O[C@H]1CCCN1)[C@H]1[C@H]2CCCN[C@H]2C[C@H]2CCCN[C@@H]21, C17H29N3O2

51
C17H29N3O2
C -2.916 -0.729 -2.611
N 0.019 2.663 -0.655
C 2.019 1.698 0.477
H 1.786 -1.377 3.770
C 2.913 2.256 -0.625
H -0.416 1.691 1.777
H -0.102 3.351 0.082
H 2.594 -3.270 2.726
C 2.579 0.431 1.106
H -3.820 -0.461 -3.159
H 1.929 2.462 1.264
H 2.282 4.309 -0.500
H -0.392 -0.521 2.582
C 0.867 3.229 -1.701
C 0.192 -1.618 0.856
C 0.241 -0.344 1.705
H -2.065 -0.261 -3.097
O -2.706 0.874 1.169
H -1.816 -2.540 -2.178
H -4.826 -2.516 -1.726
H -0.838 -1.836 0.573
C -1.714 0.665 0.511
H 2.699 -0.329 0.329
H 0.681 0.726 -0.888
C 2.297 3.507 -1.244
O -1.738 0.123 -0.713
C -3.060 -0.263 -1.168
H 1.609 0.720 2.969
H 0.799 -3.689 1.011
H 3.571 0.614 1.524
C 2.195 -2.463 2.112
H 2.898 3.860 -2.085
C 0.612 1.459 -0.077
C -2.821 -2.249 -2.482
H -4.232 -1.198 0.247
H 0.882 2.514 -2.528
H 3.908 2.469 -0.229
H -3.620 -3.472 -0.850
C -3.798 -2.519 -1.346
N -3.526 -1.407 -0.439
C 0.787 -2.790 1.631
H -3.694 0.611 -1.046
C -0.310 0.919 1.007
H 0.746 -1.477 -0.076
N 2.269 -1.229 2.892
H 0.156 -3.005 2.498
H 0.395 4.139 -2.072
H -3.079 -2.776 -3.397
C 1.668 -0.076 2.219
H 2.862 -2.364 1.253
H 3.035 1.489 -1.398

Harmonic vibrations (cm^-1): 26, 29, 56, 70, 92, 101, 110, 141, 157, 177, 213, 222, 243, 258, 266, 308, 326, 345, 361, 372, 394, 413, 446, 457, 493, 501, 510, 520, 556, 589, 609, 631, 652, 723, 762, 780, 799, 813, 820, 852, 863, 866, 880, 890, 901, 907, 916, 922, 931, 944, 950, 959, 978, 991, 997, 1018, 1033, 1042, 1061, 1071, 1074, 1080, 1112, 1118, 1128, 1141, 1152, 1154, 1161, 1173, 1184, 1191, 1198, 1206, 1208, 1226, 1245, 1249, 1262, 1263, 1290, 1297, 1300, 1308, 1311, 1318, 1325, 1334, 1346, 1348, 1352, 1354, 1371, 1377, 1381, 1383, 1390, 1392, 1393, 1398, 1402, 1413, 1414, 1418, 1459, 1482, 1484, 1486, 1487, 1490, 1498, 1500, 1501, 1503, 1504, 1511, 1538, 1770, 2966, 2986, 3003, 3008, 3014, 3016, 3017, 3020, 3024, 3027, 3032, 3037, 3040, 3058, 3064, 3065, 3068, 3072, 3080, 3086, 3088, 3089, 3093, 3104, 3126, 3136, 3473, 3504, 3616
Zero-point energy: 289.6 kcal/mol
Entropy at 298.15 K (vibrations below 60 cm^-1 counted as 60): 593.5 J/(mol K)
Rotational constants (GHz): 0.354, 0.230, 0.166

### O=C(O[C@H]1CCCN1)[C@H]1[C@H]2CCCN[C@@H]2C[C@H]2CCCN[C@@H]21, C17H29N3O2

51
C17H29N3O2
H 2.715 -3.848 -1.877
C -0.284 1.275 2.089
H 0.001 1.727 -0.524
N -1.941 2.308 -1.165
C 2.988 -0.541 -2.214
H 0.660 1.821 2.134
H -1.903 -2.630 0.118
H 0.650 -2.878 3.578
H -0.461 -0.817 3.557
H 3.011 0.298 -1.524
C 1.551 -0.889 -2.573
N 0.296 -0.948 2.894
H 4.390 -2.205 -2.218
N 1.559 -2.300 -2.707
H -1.750 5.336 0.306
C -1.260 2.007 1.161
H 0.891 -0.221 1.061
H 0.635 -2.698 -2.789
C -1.168 -0.743 0.868
H 1.891 -2.851 -0.670
C -0.004 -0.178 1.689
O -1.100 -1.000 -2.591
C -1.015 -2.243 0.623
H -2.291 1.757 1.435
H -0.573 -4.048 1.725
H -0.623 3.968 -1.402
C -1.372 0.055 -0.440
H 1.344 -2.499 2.009
C -1.668 3.740 -1.138
C -0.748 -2.989 1.923
H 3.938 -1.692 -0.597
H -1.865 1.952 -2.110
C -1.088 3.519 1.271
H -0.690 1.286 3.104
H -2.419 -0.030 -0.732
C 0.453 -2.374 2.632
C -1.950 4.265 0.260
H -0.170 -2.413 -0.050
H -3.007 4.111 0.483
H -1.622 -2.923 2.579
C -1.060 1.555 -0.279
H -2.076 -0.598 1.466
H -1.308 3.845 2.290
H -0.035 3.758 1.084
O 0.735 -0.409 -1.440
H 3.527 -0.255 -3.115
H -2.311 4.227 -1.871
C -0.593 -0.514 -1.605
C 2.400 -2.834 -1.640
C 3.567 -1.839 -1.609
H 1.153 -0.404 -3.459

Harmonic vibrations (cm^-1): 13, 16, 32, 44, 66, 92, 105, 123, 132, 175, 184, 202, 230, 239, 307, 310, 337, 349, 350, 366, 376, 390, 442, 451, 466, 495, 515, 534, 588, 595, 623, 665, 696, 739, 760, 775, 785, 806, 833, 855, 858, 864, 874, 880, 894, 899, 915, 923, 933, 940, 951, 961, 980, 989, 1008, 1019, 1038, 1060, 1071, 1084, 1087, 1103, 1115, 1119, 1134, 1142, 1154, 1158, 1165, 1168, 1173, 1192, 1208, 1210, 1223, 1235, 1241, 1250, 1264, 1267, 1280, 1294, 1302, 1306, 1315, 1325, 1326, 1337, 1340, 1343, 1355, 1358, 1373, 1376, 1378, 1382, 1384, 1389, 1390, 1396, 1402, 1406, 1410, 1428, 1459, 1482, 1484, 1486, 1488, 1488, 1494, 1499, 1500, 1503, 1510, 1510, 1535, 1759, 2931, 2934, 2992, 2996, 3006, 3015, 3018, 3020, 3026, 3028, 3033, 3039, 3065, 3068, 3075, 3076, 3076, 3080, 3085, 3086, 3087, 3091, 3100, 3121, 3131, 3142, 3482, 3511, 3580
Zero-point energy: 289.5 kcal/mol
Entropy at 298.15 K (vibrations below 60 cm^-1 counted as 60): 602.7 J/(mol K)
Rotational constants (GHz): 0.372, 0.229, 0.177